# Bond dissociation enthalpies, calculated (isolated molecules, 298.15 K, from a machine-learned potential, ±0.5 kcal/mol)

## CC(C)(C)CC(=O)C=CCN

{"bond": "C-H", "radicals_formed": "CC(C)(C)CC(=O)[C]=CCN + [H] (hydrogen atom)", "bond_dissociation_enthalpy_kcal_per_mol": 109.3}
{"bond": "C-H", "radicals_formed": "CC(C)(C)CC(=O)C=[C]CN + [H] (hydrogen atom)", "bond_dissociation_enthalpy_kcal_per_mol": 107.7}
{"bond": "C-H", "radicals_formed": "[CH2]C(C)(C)CC(=O)C=CCN + [H] (hydrogen atom)", "bond_dissociation_enthalpy_kcal_per_mol": 102.3}
{"bond": "N-H", "radicals_formed": "CC(C)(C)CC(=O)C=CC[NH] + [H] (hydrogen atom)", "bond_dissociation_enthalpy_kcal_per_mol": 100.1}
{"bond": "C-C", "radicals_formed": "CC(C)(C)C[C]=O + [CH]=CCN", "bond_dissociation_enthalpy_kcal_per_mol": 95.6}
{"bond": "C-C", "radicals_formed": "[CH]=CC(=O)CC(C)(C)C + [CH2]N", "bond_dissociation_enthalpy_kcal_per_mol": 94.0}
{"bond": "C-H", "radicals_formed": "CC(C)(C)[CH]C(=O)C=CCN + [H] (hydrogen atom)", "bond_dissociation_enthalpy_kcal_per_mol": 91.8}
{"bond": "C-C", "radicals_formed": "[CH3] (methyl radical) + C[C](C)CC(=O)C=CCN", "bond_dissociation_enthalpy_kcal_per_mol": 86.0}
{"bond": "C-C", "radicals_formed": "[CH2]C(C)(C)C + NCC=C[C]=O", "bond_dissociation_enthalpy_kcal_per_mol": 82.9}
{"bond": "C-C", "radicals_formed": "C[C](C)C (tert-butyl radical) + [CH2]C(=O)C=CCN", "bond_dissociation_enthalpy_kcal_per_mol": 80.1}
{"bond": "C-N", "radicals_formed": "[CH2]C=CC(=O)CC(C)(C)C + [NH2] (amino radical)", "bond_dissociation_enthalpy_kcal_per_mol": 68.1}
{"bond": "C-H", "radicals_formed": "CC(C)(C)CC(=O)C=C[CH]N + [H] (hydrogen atom)", "bond_dissociation_enthalpy_kcal_per_mol": 67.9}

## CC(C)CC(=O)C=CCCO

{"bond": "C-H", "radicals_formed": "CC(C)CC(=O)[C]=CCCO + [H] (hydrogen atom)", "bond_dissociation_enthalpy_kcal_per_mol": 108.7}
{"bond": "C-H", "radicals_formed": "CC(C)CC(=O)C=[C]CCO + [H] (hydrogen atom)", "bond_dissociation_enthalpy_kcal_per_mol": 106.5}
{"bond": "O-H", "radicals_formed": "CC(C)CC(=O)C=CCC[O] + [H] (hydrogen atom)", "bond_dissociation_enthalpy_kcal_per_mol": 106.4}
{"bond": "C-C", "radicals_formed": "[CH]=CC(=O)CC(C)C + [CH2]CO", "bond_dissociation_enthalpy_kcal_per_mol": 102.0}
{"bond": "C-H", "radicals_formed": "[CH2]C(C)CC(=O)C=CCCO + [H] (hydrogen atom)", "bond_dissociation_enthalpy_kcal_per_mol": 101.8}
{"bond": "C-H", "radicals_formed": "C[C](C)CC(=O)C=CCCO + [H] (hydrogen atom)", "bond_dissociation_enthalpy_kcal_per_mol": 96.5}
{"bond": "C-C", "radicals_formed": "CC(C)C[C]=O + [CH]=CCCO", "bond_dissociation_enthalpy_kcal_per_mol": 96.3}
{"bond": "C-O", "radicals_formed": "[CH2]CC=CC(=O)CC(C)C + [OH] (hydroxyl radical)", "bond_dissociation_enthalpy_kcal_per_mol": 95.2}
{"bond": "C-H", "radicals_formed": "CC(C)CC(=O)C=CC[CH]O + [H] (hydrogen atom)", "bond_dissociation_enthalpy_kcal_per_mol": 92.4}
{"bond": "C-H", "radicals_formed": "CC(C)[CH]C(=O)C=CCCO + [H] (hydrogen atom)", "bond_dissociation_enthalpy_kcal_per_mol": 91.1}
{"bond": "C-C", "radicals_formed": "[CH3] (methyl radical) + C[CH]CC(=O)C=CCCO", "bond_dissociation_enthalpy_kcal_per_mol": 88.8}
{"bond": "C-H", "radicals_formed": "CC(C)CC(=O)C=C[CH]CO + [H] (hydrogen atom)", "bond_dissociation_enthalpy_kcal_per_mol": 84.9}
{"bond": "C-C", "radicals_formed": "[CH2]C(C)C + O=[C]C=CCCO", "bond_dissociation_enthalpy_kcal_per_mol": 84.0}
{"bond": "C-C", "radicals_formed": "C[CH]C (isopropyl radical) + [CH2]C(=O)C=CCCO", "bond_dissociation_enthalpy_kcal_per_mol": 82.1}
{"bond": "C-C", "radicals_formed": "[CH2]C=CC(=O)CC(C)C + [CH2]O", "bond_dissociation_enthalpy_kcal_per_mol": 70.0}

## CC(C)CC(=O)C=CCF

{"bond": "C-H", "radicals_formed": "CC(C)CC(=O)[C]=CCF + [H] (hydrogen atom)", "bond_dissociation_enthalpy_kcal_per_mol": 110.5}
{"bond": "C-H", "radicals_formed": "CC(C)CC(=O)C=[C]CF + [H] (hydrogen atom)", "bond_dissociation_enthalpy_kcal_per_mol": 110.1}
{"bond": "C-C", "radicals_formed": "[CH]=CC(=O)CC(C)C + [CH2]F", "bond_dissociation_enthalpy_kcal_per_mol": 102.3}
{"bond": "C-H", "radicals_formed": "[CH2]C(C)CC(=O)C=CCF + [H] (hydrogen atom)", "bond_dissociation_enthalpy_kcal_per_mol": 101.7}
{"bond": "C-C", "radicals_formed": "CC(C)C[C]=O + [CH]=CCF", "bond_dissociation_enthalpy_kcal_per_mol": 96.8}
{"bond": "C-H", "radicals_formed": "C[C](C)CC(=O)C=CCF + [H] (hydrogen atom)", "bond_dissociation_enthalpy_kcal_per_mol": 96.8}
{"bond": "C-F", "radicals_formed": "[CH2]C=CC(=O)CC(C)C + [F] (fluorine atom)", "bond_dissociation_enthalpy_kcal_per_mol": 94.5}
{"bond": "C-H", "radicals_formed": "CC(C)[CH]C(=O)C=CCF + [H] (hydrogen atom)", "bond_dissociation_enthalpy_kcal_per_mol": 91.3}
{"bond": "C-C", "radicals_formed": "[CH3] (methyl radical) + C[CH]CC(=O)C=CCF", "bond_dissociation_enthalpy_kcal_per_mol": 88.4}
{"bond": "C-C", "radicals_formed": "[CH2]C(C)C + O=[C]C=CCF", "bond_dissociation_enthalpy_kcal_per_mol": 84.4}
{"bond": "C-C", "radicals_formed": "C[CH]C (isopropyl radical) + [CH2]C(=O)C=CCF", "bond_dissociation_enthalpy_kcal_per_mol": 82.0}
{"bond": "C-H", "radicals_formed": "CC(C)CC(=O)C=C[CH]F + [H] (hydrogen atom)", "bond_dissociation_enthalpy_kcal_per_mol": 81.0}

## CC(C)CC(=O)C=Cc1ccc(C#N)cc1

{"bond": "C-C", "radicals_formed": "CC(C)CC(=O)C=Cc1cc[c]cc1 + [C]#N", "bond_dissociation_enthalpy_kcal_per_mol": 133.5}
{"bond": "C-C", "radicals_formed": "[CH]=CC(=O)CC(C)C + N#Cc1cc[c]cc1", "bond_dissociation_enthalpy_kcal_per_mol": 117.0}
{"bond": "C-H", "radicals_formed": "CC(C)CC(=O)C=Cc1c[c]c(C#N)cc1 + [H] (hydrogen atom)", "bond_dissociation_enthalpy_kcal_per_mol": 114.5}
{"bond": "C-H", "radicals_formed": "CC(C)CC(=O)C=Cc1[c]cc(C#N)cc1 + [H] (hydrogen atom)", "bond_dissociation_enthalpy_kcal_per_mol": 112.7}
{"bond": "C-H", "radicals_formed": "CC(C)CC(=O)[C]=Cc1ccc(C#N)cc1 + [H] (hydrogen atom)", "bond_dissociation_enthalpy_kcal_per_mol": 109.4}
{"bond": "C-H", "radicals_formed": "CC(C)CC(=O)C=[C]c1ccc(C#N)cc1 + [H] (hydrogen atom)", "bond_dissociation_enthalpy_kcal_per_mol": 104.2}
{"bond": "C-H", "radicals_formed": "[CH2]C(C)CC(=O)C=Cc1ccc(C#N)cc1 + [H] (hydrogen atom)", "bond_dissociation_enthalpy_kcal_per_mol": 101.8}
{"bond": "C-H", "radicals_formed": "C[C](C)CC(=O)C=Cc1ccc(C#N)cc1 + [H] (hydrogen atom)", "bond_dissociation_enthalpy_kcal_per_mol": 96.6}
{"bond": "C-C", "radicals_formed": "CC(C)C[C]=O + [CH]=Cc1ccc(C#N)cc1", "bond_dissociation_enthalpy_kcal_per_mol": 96.1}
{"bond": "C-H", "radicals_formed": "CC(C)[CH]C(=O)C=Cc1ccc(C#N)cc1 + [H] (hydrogen atom)", "bond_dissociation_enthalpy_kcal_per_mol": 91.1}
{"bond": "C-C", "radicals_formed": "[CH3] (methyl radical) + C[CH]CC(=O)C=Cc1ccc(C#N)cc1", "bond_dissociation_enthalpy_kcal_per_mol": 88.3}
{"bond": "C-C", "radicals_formed": "[CH2]C(C)C + N#Cc1ccc(C=C[C]=O)cc1", "bond_dissociation_enthalpy_kcal_per_mol": 84.4}
{"bond": "C-C", "radicals_formed": "C[CH]C (isopropyl radical) + [CH2]C(=O)C=Cc1ccc(C#N)cc1", "bond_dissociation_enthalpy_kcal_per_mol": 82.1}

## CC=CC(=O)CBr

{"bond": "C-H", "radicals_formed": "CC=[C]C(=O)CBr + [H] (hydrogen atom)", "bond_dissociation_enthalpy_kcal_per_mol": 109.5}
{"bond": "C-H", "radicals_formed": "C[C]=CC(=O)CBr + [H] (hydrogen atom)", "bond_dissociation_enthalpy_kcal_per_mol": 108.2}
{"bond": "C-C", "radicals_formed": "[CH3] (methyl radical) + [CH]=CC(=O)CBr", "bond_dissociation_enthalpy_kcal_per_mol": 103.0}
{"bond": "C-C", "radicals_formed": "[CH]=CC + O=[C]CBr", "bond_dissociation_enthalpy_kcal_per_mol": 96.6}
{"bond": "C-H", "radicals_formed": "CC=CC(=O)[CH]Br + [H] (hydrogen atom)", "bond_dissociation_enthalpy_kcal_per_mol": 91.3}
{"bond": "C-H", "radicals_formed": "[CH2]C=CC(=O)CBr + [H] (hydrogen atom)", "bond_dissociation_enthalpy_kcal_per_mol": 84.6}
{"bond": "C-C", "radicals_formed": "CC=C[C]=O + [CH2]Br", "bond_dissociation_enthalpy_kcal_per_mol": 80.5}
{"bond": "C-Br", "radicals_formed": "[CH2]C(=O)C=CC + [Br] (bromine atom)", "bond_dissociation_enthalpy_kcal_per_mol": 62.5}

## CC=CC(=O)CCC#N

{"bond": "C-C", "radicals_formed": "[CH2]CC(=O)C=CC + [C]#N", "bond_dissociation_enthalpy_kcal_per_mol": 121.2}
{"bond": "C-H", "radicals_formed": "CC=[C]C(=O)CCC#N + [H] (hydrogen atom)", "bond_dissociation_enthalpy_kcal_per_mol": 110.4}
{"bond": "C-H", "radicals_formed": "C[C]=CC(=O)CCC#N + [H] (hydrogen atom)", "bond_dissociation_enthalpy_kcal_per_mol": 107.3}
{"bond": "C-C", "radicals_formed": "[CH3] (methyl radical) + [CH]=CC(=O)CCC#N", "bond_dissociation_enthalpy_kcal_per_mol": 102.5}
{"bond": "C-C", "radicals_formed": "[CH]=CC + N#CCC[C]=O", "bond_dissociation_enthalpy_kcal_per_mol": 98.8}
{"bond": "C-H", "radicals_formed": "CC=CC(=O)[CH]CC#N + [H] (hydrogen atom)", "bond_dissociation_enthalpy_kcal_per_mol": 93.7}
{"bond": "C-H", "radicals_formed": "CC=CC(=O)C[CH]C#N + [H] (hydrogen atom)", "bond_dissociation_enthalpy_kcal_per_mol": 93.5}
{"bond": "C-H", "radicals_formed": "[CH2]C=CC(=O)CCC#N + [H] (hydrogen atom)", "bond_dissociation_enthalpy_kcal_per_mol": 85.6}
{"bond": "C-C", "radicals_formed": "CC=C[C]=O + [CH2]CC#N", "bond_dissociation_enthalpy_kcal_per_mol": 84.7}
{"bond": "C-C", "radicals_formed": "[CH2]C(=O)C=CC + [CH2]C#N", "bond_dissociation_enthalpy_kcal_per_mol": 77.9}